# Conformers of ON[C@]12CCC[C@H]1N[C@@](Cl)([C@@H](O)Oc1nnc[nH]1)CC2, calculated (isolated molecules, atoms numbered as in the SMILES, hydrogens last, machine-learned potential, ±0.4 kJ/mol)

conformer	shape	energy above the lowest (kJ/mol)
1	H21-O1-N2-C3 -122°; O1-N2-C3-C4 -60°; N8-C9-C11-O12 -33°; C9-C11-O12-H32 17°; C9-C11-O13-C14 -79°; N2 on C3 equatorial; C4 on C3 axial; C6 on C7 equatorial; Cl10 on C9 axial; C11 on C9 equatorial; hydrogen bond N8-H···N15 1.94 Å; hydrogen bond O12-H···N8 1.97 Å	0.00
2	H21-O1-N2-C3 124°; O1-N2-C3-C4 -70°; N8-C9-C11-O12 63°; C9-C11-O12-H32 -174°; C9-C11-O13-C14 177°; hydrogen bond O12-H···N15 2.04 Å	3.49
3	H21-O1-N2-C3 -127°; O1-N2-C3-C4 -53°; N8-C9-C11-O12 -172°; C9-C11-O12-H32 46°; C9-C11-O13-C14 100°; hydrogen bond N8-H···N15 2.06 Å	4.22
4	H21-O1-N2-C3 -127°; O1-N2-C3-C4 -180°; N8-C9-C11-O12 -52°; C9-C11-O12-H32 30°; C9-C11-O13-C14 171°; N2 on C3 equatorial; C4 on C3 axial; C6 on C7 equatorial; Cl10 on C9 axial; C11 on C9 equatorial; hydrogen bond O12-H···N8 2.13 Å; hydrogen bond N18-H···O12 2.17 Å	6.18
5	H21-O1-N2-C3 -125°; O1-N2-C3-C4 62°; N8-C9-C11-O12 62°; C9-C11-O12-H32 -173°; C9-C11-O13-C14 178°; hydrogen bond O12-H···N15 2.04 Å	7.95